## Electron affinities of radicals, calculated (gas phase, 298.15 K, ±2 kJ/mol)

radical: anion, electron affinity (kJ/mol)
- C[C](C)C#N: C[C-](C)C#N, 106
- CC(C)(C)C[C](F)C#N: CC(C)(C)C[C-](F)C#N, 147
- C[C](C#N)c1cccs1: C[C-](C#N)c1cccs1, 169
- C[C](C#N)[Si](C)(C)C: C[C-](C#N)[Si](C)(C)C, 171
- C[C](C#N)P(C)C: C[C-](C#N)P(C)C, 172
- C[C](C#N)c1ccccc1: C[C-](C#N)c1ccccc1, 176
- CC(C)[C](C#N)CC=O: CC(C)[C-](C#N)CC=O, 177
- C[C](C#N)c1ccc(Cl)cc1: C[C-](C#N)c1ccc(Cl)cc1, 197
- C[C](C#N)c1ccncc1: C[C-](C#N)c1ccncc1, 223
- CC(C)C(C#N)[CH]C=O: CC(C)C(C#N)[CH-]C=O, 238
- C[C](C#N)c1ccc(C#N)cc1: C[C-](C#N)c1ccc(C#N)cc1, 244
- [CH2]S(=O)(=O)C(C)C#N: [CH2-]S(=O)(=O)C(C)C#N, 274
- C[C](C#N)S(C)(=O)=O: C[C-](C#N)S(C)(=O)=O, 274